Calculated positions (nm) and forces (kJ/mol/nm, ±9), a distorted molecule. Atoms in the order of the SMILES, hydrogens last

**SC/C=C/C1CC1**

Energy above the relaxed shape: 32.4 kJ/mol

atom x y z Fx Fy Fz
S1 -0.2409 0.1055 0.2244 -427 1428 793
C2 -0.2140 0.1185 0.0487 -1354 -327 -736
C3 -0.0779 0.0904 0.0064 589 -3289 -1793
C4 -0.0444 -0.0215 -0.0694 -711 2784 1605
C5 0.0937 -0.0546 -0.1063 -715 -366 -2286
C6 0.2092 -0.0093 -0.0285 1607 1699 395
C7 0.1712 -0.1509 -0.0236 956 -1746 -366
H8 -0.2037 -0.0173 0.2397 401 -1232 6
H9 -0.2874 0.0524 -0.0004 373 228 -6
H10 -0.2417 0.2198 0.0220 -125 275 131
H11 -0.0024 0.1514 0.0450 1054 875 415
H12 -0.1273 -0.0804 -0.1048 14 -373 -178
H13 0.1091 -0.0651 -0.2177 -116 130 1315
H14 0.1954 0.0530 0.0598 -163 -288 -220
H15 0.3012 0.0179 -0.0818 -504 -181 129
H16 0.1263 -0.1850 0.0673 -200 -237 240
H17 0.2369 -0.2240 -0.0760 -681 623 558